Acidities (calculated, gas phase, 298.15 K, ±0.02 eV):

CSCCCCCC=O:

ion formed: atom; deprotonation enthalpy (eV)
- CSCCCC[CH-]C=O: C; 15.658

CSCCCCCCO:

- CSCCCCCC[O-]: O; 15.945